# Calculated bonds broken and formed (gas phase, 298.15 K, bond dissociation enthalpies in kcal/mol, ±0.5 kcal/mol)

CSc1nc(C(=O)O)c[nH]1 + water (O) -> O=C(O)c1c[nH]c(O)n1 + methanethiol (CS): ΔH 5.2 kcal/mol
  broken: C-S in CSc1nc(C(=O)O)c[nH]1 92.7, O-H in water (O) 118.6
  formed: C-O in O=C(O)c1c[nH]c(O)n1 120.0, S-H in methanethiol (CS) 86.1